Computed positions (Å), relaxed molecules. Atoms in the order of the SMILES, hydrogens last

CC(=O)ONCC(C)(C)C:

C1: at (-2.427, -0.726, -3.435)
C2: at (-1.197, -0.431, -2.635)
O3: at (-0.079, -0.808, -2.888)
O4: at (-1.494, 0.364, -1.587)
N5: at (-0.347, 0.732, -0.790)
C6: at (-0.379, -0.134, 0.389)
C7: at (0.766, 0.207, 1.345)
C8: at (0.706, -0.786, 2.503)
C9: at (0.601, 1.627, 1.884)
C10: at (2.112, 0.073, 0.635)
H11: at (-3.244, -1.018, -2.781)
H12: at (-2.728, 0.176, -3.965)
H13: at (-2.208, -1.511, -4.150)
H14: at (0.434, 0.434, -1.372)
H15: at (-0.322, -1.192, 0.105)
H16: at (-1.333, 0.034, 0.890)
H17: at (1.482, -0.559, 3.234)
H18: at (-0.259, -0.738, 3.009)
H19: at (0.859, -1.808, 2.153)
H20: at (-0.335, 1.723, 2.435)
H21: at (1.419, 1.868, 2.565)
H22: at (0.594, 2.355, 1.076)
H23: at (2.927, 0.192, 1.349)
H24: at (2.239, 0.837, -0.134)
H25: at (2.214, -0.908, 0.166)

CC(C)(C)[C@H]1C=C([C@H]2CO2)C1:

C1: at (1.035, 0.014, 1.642)
C2: at (-0.177, 0.882, 1.315)
C3: at (-1.335, 0.515, 2.239)
C4: at (0.194, 2.349, 1.526)
C5: at (-0.631, 0.708, -0.137)
C6: at (0.412, 0.778, -1.238)
C7: at (0.157, -0.459, -1.689)
C8: at (0.694, -1.273, -2.781)
C9: at (0.683, -2.737, -2.703)
O10: at (-0.265, -2.053, -3.516)
C11: at (-0.923, -0.739, -0.666)
H12: at (0.819, -1.048, 1.520)
H13: at (1.883, 0.263, 1.003)
H14: at (1.336, 0.173, 2.679)
H15: at (-2.206, 1.140, 2.037)
H16: at (-1.630, -0.528, 2.106)
H17: at (-1.054, 0.655, 3.284)
H18: at (1.017, 2.642, 0.872)
H19: at (-0.655, 3.001, 1.314)
H20: at (0.506, 2.524, 2.557)
H21: at (-1.477, 1.379, -0.313)
H22: at (1.101, 1.551, -1.551)
H23: at (1.447, -0.803, -3.402)
H24: at (0.269, -3.210, -1.821)
H25: at (1.432, -3.302, -3.243)
H26: at (-1.921, -0.884, -1.076)
H27: at (-0.706, -1.538, 0.041)

COc1ccc([C@H](Cl)CCc2ccco2)cc1:

C7 [C@H]: H23, Cl8, C9 anticlockwise seen from C6

C1: at (1.265, 2.417, -4.834)
O2: at (1.575, 2.910, -3.546)
C3: at (1.028, 2.251, -2.490)
C4: at (1.315, 2.785, -1.229)
C5: at (0.810, 2.185, -0.092)
C6: at (0.006, 1.042, -0.180)
C7: at (-0.507, 0.348, 1.044)
Cl8: at (-1.584, 1.459, 1.988)
C9: at (0.598, -0.169, 1.950)
C10: at (0.086, -1.005, 3.125)
C11: at (-0.680, -2.194, 2.675)
C12: at (-1.991, -2.541, 2.728)
C13: at (-2.107, -3.802, 2.054)
C14: at (-0.859, -4.120, 1.641)
O15: at (0.027, -3.153, 2.007)
C16: at (-0.277, 0.531, -1.437)
C17: at (0.227, 1.121, -2.597)
H18: at (1.780, 3.066, -5.534)
H19: at (1.620, 1.393, -4.961)
H20: at (0.191, 2.456, -5.022)
H21: at (1.932, 3.669, -1.171)
H22: at (1.022, 2.617, 0.877)
H23: at (-1.158, -0.473, 0.750)
H24: at (1.185, 0.673, 2.321)
H25: at (1.258, -0.781, 1.331)
H26: at (-0.562, -0.400, 3.757)
H27: at (0.936, -1.325, 3.729)
H28: at (-2.776, -1.965, 3.186)
H29: at (-2.996, -4.386, 1.901)
H30: at (-0.446, -4.956, 1.109)
H31: at (-0.903, -0.348, -1.524)
H32: at (-0.016, 0.694, -3.557)

NCC[SiH2]C(N)=O:

N1: at (1.425, 0.387, -1.102)
C2: at (0.120, 0.101, -1.713)
C3: at (-1.011, 0.590, -0.811)
Si4: at (-1.393, -0.455, 0.705)
C5: at (-0.084, -0.529, 2.097)
N6: at (1.203, -0.219, 1.829)
O7: at (-0.472, -0.886, 3.204)
H8: at (2.164, -0.025, -1.657)
H9: at (1.587, 1.388, -1.117)
H10: at (0.050, -0.979, -1.853)
H11: at (0.025, 0.556, -2.703)
H12: at (-0.822, 1.628, -0.519)
H13: at (-1.940, 0.610, -1.388)
H14: at (-1.604, -1.848, 0.253)
H15: at (-2.621, 0.052, 1.338)
H16: at (1.489, -0.026, 0.875)
H17: at (1.883, -0.345, 2.561)